# Calculated conformers (isolated molecules, atoms numbered as in the SMILES, hydrogens last, ±0.4 kJ/mol)

## OB(O)/C(=C\c1cccs1)C1CC1

| conformer | shape | energy above the lowest (kJ/mol) |
| --- | --- | --- |
| 1 | H14-O1-B2-O3 -177°; O1-B2-O3-H15 0°; O1-B2-C4-C5 -55°; C4-C5-C6-C7 -35°; B2-C4-C11-C12 -23° | 0.0 |
| 2 | H14-O1-B2-O3 178°; O1-B2-O3-H15 0°; O1-B2-C4-C5 8°; C4-C5-C6-C7 51°; B2-C4-C11-C12 -92° | 0.7 |
| 3 | H14-O1-B2-O3 178°; O1-B2-O3-H15 180°; O1-B2-C4-C5 23°; C4-C5-C6-C7 41°; B2-C4-C11-C12 -83° | 4.2 |

## CC[C@H](CC(=O)O)c1ccccc1

| conformer | shape | energy above the lowest (kJ/mol) |
| --- | --- | --- |
| 1 | C1-C2-C3-C4 -177°; C2-C3-C4-C5 169°; C3-C4-C5-O6 -30°; C4-C5-O7-H22 178°; C2-C3-C8-C9 56° | 0.0 |
| 2 | C1-C2-C3-C4 -176°; C2-C3-C4-C5 179°; C3-C4-C5-O6 128°; C4-C5-O7-H22 180°; C2-C3-C8-C9 -119° | 2.3 |
| 3 | C1-C2-C3-C4 -67°; C2-C3-C4-C5 170°; C3-C4-C5-O6 -35°; C4-C5-O7-H22 178°; C2-C3-C8-C9 -126° | 3.6 |
| 4 | C1-C2-C3-C4 64°; C2-C3-C4-C5 68°; C3-C4-C5-O6 17°; C4-C5-O7-H22 -178°; C2-C3-C8-C9 -82° | 5.8 |